**Geometry and vibrations (computed, isolated molecules, Å, at the energy minimum)**

NC[C@@H]1C[C@@H]2[C@H]1CCC[C@@H]2O, C9H17NO:

28
NC[C@@H]1C[C@@H]2[C@H]1CCC[C@@H]2O
H -1.68 -2.04 -1.10
C -0.80 -0.71 1.11
H -1.11 2.46 -0.45
H 0.48 3.38 1.09
C 0.34 -0.22 -0.66
C -0.80 -2.54 -0.68
C -0.90 0.40 0.04
H 0.28 -0.27 -1.75
C 0.50 2.31 0.92
H 2.45 0.11 -0.90
H 0.25 -2.53 -2.43
N -0.11 -3.21 -1.78
C 1.57 1.93 -0.11
H 1.93 0.02 0.77
C 1.66 0.41 -0.22
H 1.31 2.36 -1.08
H -1.73 -1.15 1.46
H -1.79 0.22 -0.57
H 0.73 1.83 1.87
H -0.22 -0.40 1.98
H 0.91 -2.05 0.51
H 2.53 2.34 0.18
H -1.18 -3.30 -0.00
H -2.67 1.90 1.18
H 0.68 -3.72 -1.42
O -1.79 2.15 1.48
C -0.86 1.86 0.44
C 0.03 -1.54 0.10

Vibrational wavenumbers, cm⁻¹: 82, 112, 130, 163, 200, 252, 261, 272, 322, 350, 388, 416, 454, 480, 559, 598, 689, 798, 804, 846, 868, 893, 908, 918, 942, 980, 988, 998, 1043, 1062, 1092, 1106, 1111, 1119, 1137, 1154, 1160, 1172, 1225, 1232, 1257, 1267, 1275, 1295, 1304, 1328, 1350, 1358, 1372, 1378, 1387, 1392, 1394, 1403, 1452, 1488, 1494, 1497, 1499, 1510, 1664, 2972, 3017, 3022, 3028, 3031, 3036, 3038, 3044, 3065, 3075, 3077, 3083, 3095, 3121, 3493, 3578, 3834
Zero-point energy: 671 kJ/mol
Entropy at 298.15 K (vibrations below 60 cm^-1 counted as 60): 421.8 J/(mol K)
Rotational constants (GHz): 1.937, 0.740, 0.596

NC[C@@H]1C[C@H]2[C@@H]1CCC[C@H]2O, C9H17NO:

28
NC[C@@H]1C[C@H]2[C@@H]1CCC[C@H]2O
H 0.90 1.53 -2.37
H -1.82 1.15 0.95
C -0.81 -0.12 -0.46
C -0.81 0.99 0.59
C 1.25 2.04 -0.34
C -0.20 2.28 0.05
C 0.54 -0.22 -1.22
H -0.84 -2.28 -0.61
H -0.77 2.62 -0.82
H 1.48 -0.78 0.69
H -0.50 -2.92 1.74
H -0.27 3.07 0.81
H 1.64 -2.08 -0.51
H -2.80 -1.13 1.48
H 3.06 0.25 -1.13
H -2.77 -2.69 1.03
H 1.80 1.65 0.52
H 1.74 2.96 -0.64
C 1.33 1.05 -1.49
C -0.48 -1.54 0.11
H -0.53 -1.25 2.24
C -0.93 -1.94 1.50
H -0.22 0.69 1.46
H -1.69 -0.04 -1.08
O 2.67 0.75 -1.85
N -2.37 -2.03 1.69
H 0.39 -0.75 -2.17
C 1.01 -1.25 -0.17

Vibrational wavenumbers, cm⁻¹: 72, 92, 134, 196, 199, 252, 257, 268, 323, 359, 400, 413, 450, 504, 567, 592, 648, 750, 799, 866, 869, 881, 896, 927, 939, 958, 1000, 1018, 1040, 1076, 1081, 1090, 1116, 1125, 1132, 1155, 1174, 1208, 1222, 1235, 1263, 1266, 1272, 1286, 1312, 1345, 1352, 1359, 1371, 1376, 1388, 1400, 1405, 1415, 1434, 1488, 1494, 1500, 1505, 1510, 1662, 3012, 3022, 3029, 3033, 3041, 3042, 3045, 3057, 3067, 3078, 3082, 3088, 3092, 3116, 3494, 3579, 3818
Zero-point energy: 672 kJ/mol
Entropy at 298.15 K (vibrations below 60 cm^-1 counted as 60): 422.5 J/(mol K)
Rotational constants (GHz): 2.028, 0.742, 0.606

NC[C@@H]1C[C@@H]2[C@@H]1NCN[C@@]2(Cl)[N+](=O)[O-], C7H13ClN4O2:

27
NC[C@@H]1C[C@@H]2[C@@H]1NCN[C@@]2(Cl)[N+](=O)[O-]
N -0.73 -1.90 2.41
C -0.57 1.42 1.12
H 0.20 -0.38 -2.51
O -0.42 -1.10 3.28
H -1.48 -1.79 -1.67
H 2.16 0.96 -1.87
N -0.42 -2.26 0.10
Cl -2.78 -1.16 0.96
C 1.52 2.05 -0.28
H 0.79 -0.24 0.98
N 2.05 1.94 -1.63
H -1.46 0.39 -0.94
C -0.26 -0.04 0.77
C 0.02 1.78 -0.29
N 0.29 -0.63 -1.53
H 0.05 -2.68 -1.87
H -0.48 2.56 -0.86
H -0.07 1.83 1.99
H 2.02 1.38 0.44
O -0.88 -3.10 2.56
C -0.39 0.34 -0.69
C -0.44 -1.88 -1.32
H 2.97 2.36 -1.68
H 1.68 3.06 0.08
C -0.96 -1.34 1.02
H -1.64 1.63 1.16
H -0.77 -3.20 0.25

Vibrational wavenumbers, cm⁻¹: 60, 74, 105, 114, 159, 174, 201, 218, 266, 297, 336, 352, 374, 393, 404, 444, 522, 539, 573, 619, 679, 702, 777, 799, 820, 849, 885, 911, 922, 949, 964, 1006, 1020, 1056, 1084, 1089, 1094, 1128, 1166, 1183, 1195, 1211, 1225, 1240, 1257, 1271, 1301, 1313, 1342, 1371, 1384, 1392, 1418, 1442, 1448, 1464, 1488, 1499, 1514, 1525, 1626, 1658, 2935, 2968, 2998, 3072, 3085, 3098, 3103, 3116, 3150, 3496, 3503, 3564, 3591
Zero-point energy: 584 kJ/mol
Entropy at 298.15 K (vibrations below 60 cm^-1 counted as 60): 470.8 J/(mol K)
Rotational constants (GHz): 1.048, 0.440, 0.405

NC[C@@H]1C[C@@H]2[C@H]1NCN[C@@]2(Cl)[N+](=O)[O-], C7H13ClN4O2:

27
NC[C@@H]1C[C@@H]2[C@H]1NCN[C@@]2(Cl)[N+](=O)[O-]
O -2.67 0.43 -1.99
N 0.23 -1.28 -1.04
H 0.54 -2.21 -0.81
C -0.37 -0.63 0.11
H 0.41 0.21 3.39
H 2.09 -0.27 -0.87
C -0.42 1.20 -1.67
N -0.16 -1.81 2.92
O -1.33 0.29 -3.68
Cl -0.64 2.95 -1.97
C 1.31 -0.50 -1.61
H 0.77 -2.16 3.12
H 1.54 -0.58 1.28
H -1.66 1.18 0.05
N 0.82 0.77 -2.15
H 1.77 -1.06 -2.42
H -0.72 -1.99 3.74
C -0.11 -0.38 2.63
H 0.81 0.78 -3.16
H 1.34 1.66 0.28
C -0.66 0.86 -0.22
C 0.44 1.30 0.77
N -1.59 0.57 -2.52
H -1.23 -1.21 0.42
C 0.53 -0.16 1.28
H -1.14 -0.01 2.60
H 0.12 2.04 1.51

Vibrational wavenumbers, cm⁻¹: 54, 72, 75, 108, 135, 176, 209, 219, 247, 267, 274, 334, 342, 384, 422, 468, 476, 558, 585, 637, 683, 722, 779, 802, 811, 836, 860, 872, 894, 928, 971, 992, 1008, 1020, 1043, 1072, 1096, 1109, 1126, 1155, 1180, 1196, 1235, 1249, 1266, 1273, 1293, 1326, 1332, 1339, 1362, 1378, 1396, 1426, 1436, 1471, 1492, 1515, 1517, 1538, 1625, 1661, 2984, 2987, 3039, 3058, 3073, 3108, 3114, 3129, 3157, 3506, 3543, 3564, 3593
Zero-point energy: 581 kJ/mol
Entropy at 298.15 K (vibrations below 60 cm^-1 counted as 60): 479.0 J/(mol K)
Rotational constants (GHz): 1.081, 0.430, 0.401

NC[C@@H]1C[C@@H]2[C@H]1NCN[C@]2(Cl)[N+](=O)[O-], C7H13ClN4O2:

27
NC[C@@H]1C[C@@H]2[C@H]1NCN[C@]2(Cl)[N+](=O)[O-]
C -0.44 -0.10 -0.79
H -4.24 -1.13 -0.35
C 1.37 1.40 0.28
H -1.19 0.41 -1.40
O 1.35 1.69 2.61
C 1.69 0.32 -1.83
H -0.33 -0.61 2.26
O 3.26 1.89 1.59
H -2.58 -0.03 0.91
C 0.07 0.67 0.46
N -3.27 -1.29 -0.59
H -3.19 -2.25 -0.89
H -2.60 -1.72 1.41
H 0.99 -1.18 1.23
H 2.48 -0.12 -2.42
C -0.95 -1.20 0.16
N 2.06 1.68 1.62
Cl 0.99 3.10 -0.33
N 2.27 0.71 -0.53
N 0.62 -0.62 -1.65
H -0.77 -2.22 -0.20
H 1.30 1.20 -2.36
H -0.68 1.35 0.84
H 1.00 -1.46 -1.24
C -2.40 -1.05 0.56
C 0.03 -0.67 1.24
H 3.15 1.21 -0.61

Vibrational wavenumbers, cm⁻¹: 56, 74, 98, 112, 131, 183, 201, 230, 248, 267, 271, 344, 360, 399, 418, 470, 488, 521, 566, 661, 700, 750, 774, 810, 824, 840, 858, 873, 912, 921, 973, 994, 1000, 1032, 1062, 1079, 1092, 1112, 1126, 1153, 1169, 1219, 1235, 1248, 1266, 1276, 1310, 1322, 1333, 1357, 1366, 1386, 1389, 1416, 1437, 1476, 1493, 1516, 1516, 1519, 1627, 1661, 2984, 3030, 3036, 3064, 3078, 3099, 3127, 3132, 3144, 3506, 3524, 3550, 3594
Zero-point energy: 583 kJ/mol
Entropy at 298.15 K (vibrations below 60 cm^-1 counted as 60): 475.5 J/(mol K)
Rotational constants (GHz): 1.024, 0.430, 0.391

NC[C@@H]1C[C@H]2[C@@H]1NCN[C@]2(Cl)[N+](=O)[O-], C7H13ClN4O2:

27
NC[C@@H]1C[C@H]2[C@@H]1NCN[C@]2(Cl)[N+](=O)[O-]
C -0.20 0.91 1.39
O 1.74 -2.96 -2.00
H 0.09 0.68 2.42
H -1.57 2.25 0.40
C -0.34 -0.42 0.62
H 1.79 -0.76 1.03
H -3.28 1.87 2.15
H -2.85 0.48 1.43
C 1.17 -0.28 0.27
H 0.79 1.78 -0.37
N 1.96 -2.31 -1.00
H -0.62 -1.31 1.19
N -2.52 1.22 2.04
H -1.38 -0.93 -2.51
H 0.91 -0.95 -2.95
N 0.61 -0.55 -2.07
C -1.37 1.87 1.42
H -1.10 2.74 2.02
C 1.05 1.23 0.54
H -0.69 -2.11 -1.38
Cl 3.13 -0.03 -1.59
H -1.28 0.68 -0.82
C -0.72 -1.05 -1.66
H 1.89 1.71 1.03
O 2.43 -2.72 0.04
N -1.22 -0.29 -0.54
C 1.59 -0.76 -1.09

Vibrational wavenumbers, cm⁻¹: 47, 62, 80, 115, 157, 181, 219, 237, 259, 294, 301, 348, 358, 378, 419, 466, 521, 545, 593, 643, 682, 706, 773, 799, 818, 855, 859, 879, 909, 948, 961, 977, 995, 1038, 1073, 1081, 1089, 1116, 1152, 1156, 1191, 1201, 1236, 1258, 1270, 1288, 1306, 1308, 1321, 1350, 1369, 1376, 1384, 1412, 1439, 1493, 1500, 1504, 1524, 1539, 1618, 1664, 2957, 3018, 3068, 3070, 3080, 3090, 3125, 3133, 3146, 3498, 3520, 3542, 3589
Zero-point energy: 583 kJ/mol
Entropy at 298.15 K (vibrations below 60 cm^-1 counted as 60): 474.1 J/(mol K)
Rotational constants (GHz): 1.154, 0.414, 0.379